**Tautomeric equilibria, computed (isolated molecules, 298.15 K, machine-learned potential, ±0.03 eV)**

tautomer A: tautomer B; ΔH (A to B) (eV); ΔG (A to B) (eV)
C=CC1=NC(C(=O)O)C=C(C(F)(F)F)N1: CCc1nc(C(=O)O)cc(C(F)(F)F)n1; -1.090; -1.079
CC=C1N=C(C(F)(F)F)C=C(C(=O)O)N1: CCc1nc(C(=O)O)cc(C(F)(F)F)n1; -0.895; -0.860
CC=C1N=C(C(=O)O)C=C(C(F)(F)F)N1: CCc1nc(C(=O)O)cc(C(F)(F)F)n1; -0.915; -0.884
C=CC1=NC(C(F)(F)F)=CC(=C(O)O)N1: CCc1nc(C(=O)O)cc(C(F)(F)F)n1; -1.859; -1.823